Conformers of O=C(O[C@H]1CC[C@H]2COCC[C@@H]21)c1ccccc1, computed (isolated molecules, atoms numbered as in the SMILES, hydrogens last, ±0.1 kcal/mol)

conformer,shape,relative energy (kcal/mol)
1,O1-C2-O3-C4 0°; C2-O3-C4-C5 74°; O1-C2-C13-C14 179°; C6 on C7 equatorial; C4 on C12 equatorial,0.00
2,O1-C2-O3-C4 0°; C2-O3-C4-C5 154°; O1-C2-C13-C14 178°; C6 on C7 equatorial; C4 on C12 equatorial,0.47
3,O1-C2-O3-C4 0°; C2-O3-C4-C5 155°; O1-C2-C13-C14 0°; C6 on C7 equatorial; C4 on C12 equatorial,0.50
4,O1-C2-O3-C4 0°; C2-O3-C4-C5 75°; O1-C2-C13-C14 1°,5.40